Computed conformers (isolated molecules, atoms numbered as in the SMILES, hydrogens last, machine-learned potential, ±0.004 eV)

**CO[C@@H]1COc2ccccc2[C@@H](NC(=O)[C@H]2C[C@@H]3NCSC[C@@H]32)C1**

| conformer | shape | energy above the lowest (eV) |
| --- | --- | --- |
| 1 | C1-O2-C3-C4 -88°; C11-C12-N13-C14 -158°; C12-N13-C14-O15 6°; N13-C14-C16-C17 101° | 0.000 |
| 2 | C1-O2-C3-C4 -89°; C11-C12-N13-C14 -149°; C12-N13-C14-O15 2°; N13-C14-C16-C17 37° | 0.018 |
| 3 | C1-O2-C3-C4 -160°; C11-C12-N13-C14 -163°; C12-N13-C14-O15 8°; N13-C14-C16-C17 104° | 0.099 |
| 4 | C1-O2-C3-C4 76°; C11-C12-N13-C14 -152°; C12-N13-C14-O15 3°; N13-C14-C16-C17 30° | 0.104 |
| 5 | C1-O2-C3-C4 -171°; C11-C12-N13-C14 -160°; C12-N13-C14-O15 3°; N13-C14-C16-C17 149° | 0.126 |

**CO[C@@H]1CS[C@](Br)(/N=N/c2sc(CO)cc2SCS)C1**

| conformer | shape | energy above the lowest (eV) |
| --- | --- | --- |
| 1 | C1-O2-C3-C4 -71°; S5-C6-N8-N9 26°; N8-N9-C10-S11 -1°; S11-C12-C13-O14 -43°; C12-C13-O14-H29 167° | 0.000 |
| 2 | C1-O2-C3-C4 -168°; S5-C6-N8-N9 -139°; N8-N9-C10-S11 -2°; S11-C12-C13-O14 -161°; C12-C13-O14-H29 65° | 0.021 |
| 3 | C1-O2-C3-C4 -71°; S5-C6-N8-N9 -136°; N8-N9-C10-S11 0°; S11-C12-C13-O14 158°; C12-C13-O14-H29 -63° | 0.039 |
| 4 | C1-O2-C3-C4 -72°; S5-C6-N8-N9 97°; N8-N9-C10-S11 0°; S11-C12-C13-O14 89°; C12-C13-O14-H29 -57° | 0.064 |
| 5 | C1-O2-C3-C4 -169°; S5-C6-N8-N9 -135°; N8-N9-C10-S11 1°; S11-C12-C13-O14 79°; C12-C13-O14-H29 -60° | 0.147 |

**CO[C@@H]1CS[C@@H](C(F)F)[C@@H]2CN[C@@H](OC(F)(F)F)C[C@H]2C1**

| conformer | shape | energy above the lowest (eV) |
| --- | --- | --- |
| 1 | C1-O2-C3-C4 -157°; S5-C6-C7-F8 88°; N12-C13-O14-C15 -96°; C13-O14-C15-F16 55°; C6 on C10 equatorial; O14 on C13 equatorial; C21 on C20 equatorial | 0.000 |
| 2 | C1-O2-C3-C4 -159°; S5-C6-C7-F8 -153°; N12-C13-O14-C15 -100°; C13-O14-C15-F16 176°; C6 on C10 equatorial; O14 on C13 equatorial; C21 on C20 equatorial | 0.047 |
| 3 | C1-O2-C3-C4 -66°; S5-C6-C7-F8 -167°; N12-C13-O14-C15 -63°; C13-O14-C15-F16 83°; C6 on C10 equatorial; O14 on C13 equatorial; C21 on C20 equatorial | 0.057 |
| 4 | C1-O2-C3-C4 -68°; S5-C6-C7-F8 -56°; N12-C13-O14-C15 -98°; C13-O14-C15-F16 54°; C6 on C10 equatorial; O14 on C13 equatorial; C21 on C20 equatorial | 0.075 |

**CO[C@@H]1CS[C@@H](C(F)F)[C@@H]2CN[C@H](OC(F)(F)F)C[C@@H]2C1**

| conformer | shape | energy above the lowest (eV) |
| --- | --- | --- |
| 1 | C1-O2-C3-C4 -58°; S5-C6-C7-F8 -63°; N12-C13-O14-C15 92°; C13-O14-C15-F16 66°; C6 on C10 equatorial; O14 on C13 axial; C21 on C20 axial | 0.000 |
| 2 | C1-O2-C3-C4 -155°; S5-C6-C7-F8 -68°; N12-C13-O14-C15 91°; C13-O14-C15-F16 -54°; C6 on C10 equatorial; O14 on C13 axial; C21 on C20 axial | 0.031 |
| 3 | C1-O2-C3-C4 -61°; S5-C6-C7-F8 62°; N12-C13-O14-C15 98°; C13-O14-C15-F16 65°; C6 on C10 axial; O14 on C13 equatorial; C21 on C20 equatorial | 0.088 |
| 4 | C1-O2-C3-C4 -161°; S5-C6-C7-F8 -64°; N12-C13-O14-C15 121°; C13-O14-C15-F16 -179°; C6 on C10 axial; O14 on C13 equatorial; C21 on C20 equatorial | 0.147 |
| 5 | C1-O2-C3-C4 -156°; S5-C6-C7-F8 72°; N12-C13-O14-C15 136°; C13-O14-C15-F16 -63° | 0.158 |

**CO[C@@H]1CS[C@@H](C(F)F)[C@H]2CN[C@@H](OC(F)(F)F)C[C@H]2C1**

| conformer | shape | energy above the lowest (eV) |
| --- | --- | --- |
| 1 | C1-O2-C3-C4 -152°; S5-C6-C7-F8 59°; N12-C13-O14-C15 -137°; C13-O14-C15-F16 -176° | 0.000 |
| 2 | C1-O2-C3-C4 -160°; S5-C6-C7-F8 176°; N12-C13-O14-C15 -96°; C13-O14-C15-F16 -66°; C6 on C10 equatorial; O14 on C13 axial; C21 on C20 axial | 0.046 |
| 3 | C1-O2-C3-C4 71°; S5-C6-C7-F8 59°; N12-C13-O14-C15 -90°; C13-O14-C15-F16 175° | 0.053 |
| 4 | C1-O2-C3-C4 -69°; S5-C6-C7-F8 -71°; N12-C13-O14-C15 -96°; C13-O14-C15-F16 -64°; C6 on C10 equatorial; O14 on C13 axial; C21 on C20 axial | 0.088 |
| 5 | C1-O2-C3-C4 -75°; S5-C6-C7-F8 178°; N12-C13-O14-C15 -97°; C13-O14-C15-F16 -65°; C6 on C10 equatorial; O14 on C13 axial; C21 on C20 axial | 0.097 |

**CO[C@@H]1CS[C@@H](C(F)F)[C@H]2CN[C@H](OC(F)(F)F)C[C@H]2C1**

| conformer | shape | energy above the lowest (eV) |
| --- | --- | --- |
| 1 | C1-O2-C3-C4 -152°; S5-C6-C7-F8 61°; N12-C13-O14-C15 90°; C13-O14-C15-F16 -55°; C6 on C10 axial; O14 on C13 axial; C21 on C20 equatorial | 0.000 |
| 2 | C1-O2-C3-C4 -76°; S5-C6-C7-F8 180°; N12-C13-O14-C15 92°; C13-O14-C15-F16 -173°; C6 on C10 axial; O14 on C13 axial; C21 on C20 equatorial | 0.000 |
| 3 | C1-O2-C3-C4 -73°; S5-C6-C7-F8 -180°; N12-C13-O14-C15 91°; C13-O14-C15-F16 64°; C6 on C10 axial; O14 on C13 axial; C21 on C20 equatorial | 0.007 |
| 4 | C1-O2-C3-C4 -160°; S5-C6-C7-F8 57°; N12-C13-O14-C15 101°; C13-O14-C15-F16 -57°; C6 on C10 equatorial; O14 on C13 equatorial; C21 on C20 axial | 0.046 |